Calculated bonds broken and formed (isolated molecules, 298.15 K, bond dissociation enthalpies in kJ/mol, machine-learned potential, ±1.9 kJ/mol):

C=CC=C(S)C=O + O (water) -> C=CC=C(O)S + C=O (formaldehyde); broken C-C in C=CC=C(S)C=O 398.9, O-H in O (water) 496.4; formed C-O in C=CC=C(O)S 436.3, C-H in C=O (formaldehyde) 368.5; ΔH 895.3 - 804.8 = 90.5 kJ/mol